## Reaction thermochemistry, computed (isolated molecules, 298.15 K, machine-learned potential, ±0.6 kcal/mol)

reaction: type; heat of reaction (kcal/mol)
- Clc1cnoc1 + O[N+](=O)[O-] = O=[N+]([O-])c1nocc1Cl + O: nitration of the aromatic ring with nitric acid; -17.5
- Clc1cnoc1 + ClCl = Clc1conc1Cl + Cl: chlorination of the aromatic ring; -25.4
- Clc1cnoc1 + O[N+](=O)[O-] = O=[N+]([O-])c1oncc1Cl + O: nitration of the aromatic ring with nitric acid; -18.0
- Clc1cnoc1 + ClCl = Clc1cnoc1Cl + Cl: chlorination of the aromatic ring; -25.5
- OCC(Br)c1ccccc1 + C = BrCc1ccccc1 + CCO: exchange of groups with methane; 6.2
- OCC(Br)c1ccccc1 + Cl = OCC(Cl)c1ccccc1 + Br: exchange of bromine for chlorine; 2.2
- OCC(Br)c1ccccc1 = OC=Cc1ccccc1 + Br: loss of hydrogen bromide; 12.0
- OCC(Br)c1ccccc1 + N = NC(CO)c1ccccc1 + Br: exchange of bromine for amino; 4.0
- CCc1nc(Cl)c[nH]1 + ClCl = ClCCc1nc(Cl)c[nH]1 + Cl: chlorination of a saturated carbon; -29.6
- CCc1nc(Cl)c[nH]1 + O[N+](=O)[O-] = CCc1nc(Cl)c([N+](=O)[O-])[nH]1 + O: nitration of the aromatic ring with nitric acid; -26.7
- CCc1nc(Cl)c[nH]1 + ClCl = CCc1nc(Cl)c(Cl)[nH]1 + Cl: chlorination of the aromatic ring; -25.4
- CCc1nc(Cl)c[nH]1 + C = CC + Cc1nc(Cl)c[nH]1: exchange of groups with methane; 2.3
- O=C(O)C1CC(Br)CCC1=O = O=C(O)C1C=CCCC1=O + Br: loss of hydrogen bromide; 17.8
- O=C(O)C1CC(Br)CCC1=O + O = O=C(O)C1CC(Br)CCC1(O)O: hydration of the carbonyl group; -11.1
- O=C(O)C1CC(Br)CCC1=O + CN = CNC(=O)C1CC(Br)CCC1=O + O: condensation of the acid with methylamine; -9.0
- O=C(O)C1CC(Br)CCC1=O + CN = CN=C1CCC(Br)CC1C(=O)O + O: imine formation with methylamine; -3.5